Calculated positions (Å) and forces (meV/Å, ±9), one bond to hydrogen stretched or pressed. Atoms in the order of the SMILES, hydrogens last

molecule	bond	relaxed length (Å)	length (Å)	force on H, away from its neighbour (meV/Å)	energy above the relaxed shape (meV)
CC[C@H](O)/C=C\C(=O)C(C)C	C11–H25	1.089	1.306	-3990	532
C=C[C@H](S/C=C\C=O)C(C)=O	C6–H17	1.082	1.298	-4195	555

## CC[C@H](O)/C=C\C(=O)C(C)C

atom	x (Å)	y (Å)	z (Å)	Fx (meV/Å)	Fy (meV/Å)	Fz (meV/Å)
C1	-3.498	1.528	1.746	-9	-5	-32
C2	-2.453	1.977	0.738	8	-14	-3
C3	-1.208	1.112	0.770	3	34	-3
O4	-0.618	1.252	2.052	13	-17	4
C5	-0.239	1.519	-0.316	-31	10	0
C6	0.839	0.826	-0.710	29	1	-21
C7	1.266	-0.465	-0.124	-8	-2	38
O8	0.897	-0.835	0.980	-19	7	-17
C9	2.184	-1.318	-0.976	123	123	143
C10	1.409	-1.812	-2.202	26	-116	33
C11	2.773	-2.471	-0.186	1705	1121	2704
H12	-3.818	0.505	1.542	1	9	1
H13	-3.090	1.557	2.753	5	1	26
H14	-4.379	2.168	1.710	1	0	1
H15	-2.152	3.008	0.937	-5	1	-1
H16	-2.864	1.951	-0.274	-4	2	6
H17	-1.491	0.065	0.611	-3	-14	-2
H18	0.050	0.555	2.094	-8	12	-3
H19	-0.445	2.459	-0.818	9	-11	8
H20	1.445	1.208	-1.522	-5	-2	9
H21	2.986	-0.659	-1.326	-17	-10	1
H22	2.067	-2.386	-2.852	-6	1	-7
H23	0.590	-2.461	-1.890	-5	7	-7
H24	0.990	-0.990	-2.780	-4	32	2
H25	3.429	-2.045	0.860	-1998	-1320	-3191
H26	1.983	-3.131	0.170	94	72	172
H27	3.452	-3.050	-0.812	103	78	138

## C=C[C@H](S/C=C\C=O)C(C)=O

atom	x (Å)	y (Å)	z (Å)	Fx (meV/Å)	Fy (meV/Å)	Fz (meV/Å)
C1	1.838	-1.791	-1.157	-7	14	-34
C2	0.706	-1.191	-1.528	19	-11	7
C3	-0.496	-0.918	-0.681	14	2	-3
S4	-0.887	0.883	-0.626	-37	8	-11
C5	0.556	1.434	0.152	216	35	97
C6	0.818	2.722	0.453	3267	804	1723
C7	-0.123	3.783	0.137	100	226	73
O8	-1.190	3.575	-0.418	64	-73	24
C9	-0.492	-1.417	0.754	-27	-2	-15
C10	-1.820	-1.885	1.281	9	-15	33
O11	0.508	-1.397	1.438	19	-1	13
H12	2.003	-2.138	-0.150	1	-6	9
H13	2.627	-1.935	-1.882	-13	3	15
H14	0.602	-0.842	-2.550	1	-2	4
H15	-1.384	-1.310	-1.182	3	9	2
H16	1.266	0.656	0.401	-7	-8	-5
H17	1.934	3.024	1.042	-3611	-966	-1905
H18	0.164	4.808	0.422	-1	-27	-3
H19	-2.115	-2.796	0.758	2	3	-1
H20	-2.582	-1.131	1.086	-12	4	-3
H21	-1.748	-2.080	2.347	0	4	-21